Calculated bond strengths (gas phase, 298.15 K, ±2 kJ/mol)

**C=CC(F)OC=CCC(=O)O**

bond: radicals formed | bond dissociation enthalpy (kJ/mol)
C-H: C=CC(F)OC=[C]CC(=O)O + hydrogen atom, [H] | 469
C-H: C=[C]C(F)OC=CCC(=O)O + hydrogen atom, [H] | 469
C-H: [CH]=CC(F)OC=CCC(=O)O + hydrogen atom, [H] | 468
C-H: C=CC(F)O[C]=CCC(=O)O + hydrogen atom, [H] | 461
O-H: C=CC(F)OC=CCC([O])=O + hydrogen atom, [H] | 458
C-O: C=CC(F)OC=CC[C]=O + hydroxyl radical, [OH] | 457
C-F: C=C[CH]OC=CCC(=O)O + fluorine atom, [F] | 428
C-C: vinyl radical, [CH]=C + O=C(O)CC=CO[CH]F | 428
C-C: [CH]=COC(F)C=C + [CH2]C(=O)O | 414
C-O: C=CC([O])F + [CH]=CCC(=O)O | 414
C-H: C=C[C](F)OC=CCC(=O)O + hydrogen atom, [H] | 373
C-H: C=CC(F)OC=C[CH]C(=O)O + hydrogen atom, [H] | 334
C-C: [CH2]C=COC(F)C=C + O=[C]O | 325
C-O: C=C[CH]F + [O]C=CCC(=O)O | 226

**C=CC(F)OC=COC(C)=O**

C-H: C=CC(F)OC=[C]OC(C)=O + hydrogen atom, [H] | 479
C-H: C=CC(F)O[C]=COC(C)=O + hydrogen atom, [H] | 470
C-H: C=[C]C(F)OC=COC(C)=O + hydrogen atom, [H] | 468
C-H: [CH]=CC(F)OC=COC(C)=O + hydrogen atom, [H] | 467
C-C: vinyl radical, [CH]=C + CC(=O)OC=CO[CH]F | 438
C-F: C=C[CH]OC=COC(C)=O + fluorine atom, [F] | 431
C-O: [CH]=COC(F)C=C + CC([O])=O | 414
C-H: [CH2]C(=O)OC=COC(F)C=C + hydrogen atom, [H] | 411
C-O: C=CC([O])F + [CH]=COC(C)=O | 409
C-C: C=CC(F)OC=CO[C]=O + methyl radical, [CH3] | 402
C-H: C=C[C](F)OC=COC(C)=O + hydrogen atom, [H] | 369
C-O: C=CC(F)OC=C[O] + acetyl radical, C[C]=O | 291
C-O: C=C[CH]F + CC(=O)OC=C[O] | 212

**C=CC(O)OC=CF**

C-F: [CH]=COC(O)C=C + fluorine atom, [F] | 511
C-H: C=CC(O)OC=[C]F + hydrogen atom, [H] | 482
C-H: [CH]=CC(O)OC=CF + hydrogen atom, [H] | 468
C-H: C=[C]C(O)OC=CF + hydrogen atom, [H] | 465
C-H: C=CC(O)O[C]=CF + hydrogen atom, [H] | 462
O-H: C=CC([O])OC=CF + hydrogen atom, [H] | 448
C-C: vinyl radical, [CH]=C + O[CH]OC=CF | 417
C-O: C=CC([O])O + [CH]=CF | 415
C-O: C=C[CH]OC=CF + hydroxyl radical, [OH] | 355
C-H: C=C[C](O)OC=CF + hydrogen atom, [H] | 353
C-O: C=C[CH]O + [O]C=CF | 202